# Bond strengths (calculated, isolated molecules, 298.15 K, some bonds left out, ±2 kJ/mol)

## CC(=O)NC1CCCC(S(C)(=O)=O)C1

bond	radicals formed	bond dissociation enthalpy (kJ/mol)
C-C	methyl radical ([CH3]) + CS(=O)(=O)C1CCCC(N[C]=O)C1	371.7
C-N	acetyl radical (C[C]=O) + CS(=O)(=O)C1CCCC([NH])C1	408.9
C-N	CC([NH])=O + CS(=O)(=O)C1C[CH]CCC1	406.4
C-S	CC(=O)NC1C[CH]CCC1 + C[S](=O)=O	304.9
C-S	CC(=O)NC1CCCC([S](=O)=O)C1 + methyl radical ([CH3])	300.3
C-H	[CH2]C(=O)NC1CCCC(S(C)(=O)=O)C1 + hydrogen atom ([H])	415.2
N-H	CC(=O)[N]C1CCCC(S(C)(=O)=O)C1 + hydrogen atom ([H])	453.9
C-H	CC(=O)N[C]1CCCC(S(C)(=O)=O)C1 + hydrogen atom ([H])	394.9
C-H	CC(=O)NC1[CH]CCC(S(C)(=O)=O)C1 + hydrogen atom ([H])	418.3
C-H	CC(=O)NC1C[CH]CC(S(C)(=O)=O)C1 + hydrogen atom ([H])	415.1
C-H	CC(=O)NC1CC[CH]C(S(C)(=O)=O)C1 + hydrogen atom ([H])	418.7
C-H	CC(=O)NC1CCC[C](S(C)(=O)=O)C1 + hydrogen atom ([H])	411.4
C-H	[CH2]S(=O)(=O)C1CCCC(NC(C)=O)C1 + hydrogen atom ([H])	436.7
C-H	CC(=O)NC1[CH]C(S(C)(=O)=O)CCC1 + hydrogen atom ([H])	413.1

## C=Cc1cncc(CN)c1

bond	radicals formed	bond dissociation enthalpy (kJ/mol)
C-C	vinyl radical ([CH]=C) + NCc1c[c]cnc1	486.2
C-C	C=Cc1c[c]cnc1 + [CH2]N	401.6
C-N	[CH2]c1cncc(C=C)c1 + amino radical ([NH2])	308.6
C-H	[CH]=Cc1cncc(CN)c1 + hydrogen atom ([H])	465.4
C-H	C=[C]c1cncc(CN)c1 + hydrogen atom ([H])	433.6
C-H	C=Cc1[c]ncc(CN)c1 + hydrogen atom ([H])	445.3
C-H	C=Cc1cn[c]c(CN)c1 + hydrogen atom ([H])	447.6
C-H	C=Cc1cncc([CH]N)c1 + hydrogen atom ([H])	335.4
N-H	C=Cc1cncc(C[NH])c1 + hydrogen atom ([H])	418.8
C-H	C=Cc1[c]c(CN)cnc1 + hydrogen atom ([H])	467.7

## N#CCC1CNC1=O

bond	radicals formed	bond dissociation enthalpy (kJ/mol)
C-C	[C]#N + [CH2]C1CNC1=O	499.8
C-C	[CH2]C#N + O=C1[CH]CN1	349.4
C-H	N#C[CH]C1CNC1=O + hydrogen atom ([H])	387.2
C-H	N#CC[C]1CNC1=O + hydrogen atom ([H])	417.2
C-H	N#CCC1[CH]NC1=O + hydrogen atom ([H])	411.7
N-H	N#CCC1C[N]C1=O + hydrogen atom ([H])	457.9

## CC(=O)CN(C)C(=O)CBr

bond	radicals formed	bond dissociation enthalpy (kJ/mol)
C-C	methyl radical ([CH3]) + CN(C[C]=O)C(=O)CBr	358.8
C-C	acetyl radical (C[C]=O) + [CH2]N(C)C(=O)CBr	319.3
C-N	[CH2]C(C)=O + C[N]C(=O)CBr	353.4
C-N	CC(=O)C[N]C(=O)CBr + methyl radical ([CH3])	379.2
C-N	C[N]CC(C)=O + O=[C]CBr	381.8
C-C	CC(=O)CN(C)[C]=O + [CH2]Br	353.1
C-Br	[CH2]C(=O)N(C)CC(C)=O + bromine atom ([Br])	273.4
C-H	[CH2]C(=O)CN(C)C(=O)CBr + hydrogen atom ([H])	405.1
C-H	CC(=O)[CH]N(C)C(=O)CBr + hydrogen atom ([H])	358.6
C-H	[CH2]N(CC(C)=O)C(=O)CBr + hydrogen atom ([H])	392.5
C-H	CC(=O)CN(C)C(=O)[CH]Br + hydrogen atom ([H])	402.8

## Cc1cnnc(N=C(C(N)=O)c2cc(C(F)(F)F)ccc2C=O)c1

bond	radicals formed	bond dissociation enthalpy (kJ/mol)
C-C	methyl radical ([CH3]) + NC(=O)C(=Nc1c[c]cnn1)c1cc(C(F)(F)F)ccc1C=O	433.7
C-N	Cc1c[c]nnc1 + [N]=C(C(N)=O)c1cc(C(F)(F)F)ccc1C=O	382.8
C-C	Cc1cnnc(N=[C]c2cc(C(F)(F)F)ccc2C=O)c1 + N[C]=O	360.6
C-C	Cc1cnnc(N=[C]C(N)=O)c1 + O=Cc1[c]cc(C(F)(F)F)cc1	449.8
C-C	Cc1cnnc(N=C(C(N)=O)c2c[c]ccc2C=O)c1 + F[C](F)F	456.8
C-F	Cc1cnnc(N=C(C(N)=O)c2cc([C](F)F)ccc2C=O)c1 + fluorine atom ([F])	485.4
C-C	Cc1cnnc(N=C(C(N)=O)c2[c]ccc(C(F)(F)F)c2)c1 + formyl radical ([CH]=O)	410.4
C-H	[CH2]c1cnnc(N=C(C(N)=O)c2cc(C(F)(F)F)ccc2C=O)c1 + hydrogen atom ([H])	379.3
C-H	Cc1[c]nnc(N=C(C(N)=O)c2cc(C(F)(F)F)ccc2C=O)c1 + hydrogen atom ([H])	455.6
N-H	Cc1cnnc(N=C(C([NH])=O)c2cc(C(F)(F)F)ccc2C=O)c1 + hydrogen atom ([H])	487.9
C-H	Cc1cnnc(N=C(C(N)=O)c2[c]c(C(F)(F)F)ccc2C=O)c1 + hydrogen atom ([H])	484.6
C-H	Cc1cnnc(N=C(C(N)=O)c2cc(C(F)(F)F)[c]cc2C=O)c1 + hydrogen atom ([H])	479.9
C-H	Cc1cnnc(N=C(C(N)=O)c2cc(C(F)(F)F)c[c]c2C=O)c1 + hydrogen atom ([H])	476.8
C-H	Cc1cnnc(N=C(C(N)=O)c2cc(C(F)(F)F)ccc2[C]=O)c1 + hydrogen atom ([H])	384.8
C-H	Cc1[c]c(N=C(C(N)=O)c2cc(C(F)(F)F)ccc2C=O)nnc1 + hydrogen atom ([H])	473.2

## CCc1ccc(O)nn1

bond	radicals formed	bond dissociation enthalpy (kJ/mol)
C-C	methyl radical ([CH3]) + [CH2]c1ccc(O)nn1	332.1
C-C	ethyl radical ([CH2]C) + Oc1cc[c]nn1	423.6
C-O	CCc1cc[c]nn1 + hydroxyl radical ([OH])	482.5
C-H	[CH2]Cc1ccc(O)nn1 + hydrogen atom ([H])	425.2
C-H	C[CH]c1ccc(O)nn1 + hydrogen atom ([H])	369.2
C-H	CCc1[c]cc(O)nn1 + hydrogen atom ([H])	465.9
C-H	CCc1c[c]c(O)nn1 + hydrogen atom ([H])	471.5
O-H	CCc1ccc([O])nn1 + hydrogen atom ([H])	410.9

## COC1CCC(c2ccc(N)cc2)CC1

bond	radicals formed	bond dissociation enthalpy (kJ/mol)
C-O	methyl radical ([CH3]) + Nc1ccc(C2CCC([O])CC2)cc1	348.7
C-O	methoxy radical (C[O]) + Nc1ccc(C2CC[CH]CC2)cc1	362.3
C-C	COC1CC[CH]CC1 + Nc1cc[c]cc1	429.9
C-N	COC1CCC(c2cc[c]cc2)CC1 + amino radical ([NH2])	434.1
C-H	[CH2]OC1CCC(c2ccc(N)cc2)CC1 + hydrogen atom ([H])	397.9
C-H	CO[C]1CCC(c2ccc(N)cc2)CC1 + hydrogen atom ([H])	397.9
C-H	COC1[CH]CC(c2ccc(N)cc2)CC1 + hydrogen atom ([H])	418.2
C-H	COC1C[CH]C(c2ccc(N)cc2)CC1 + hydrogen atom ([H])	413.1
C-H	COC1CC[C](c2ccc(N)cc2)CC1 + hydrogen atom ([H])	368.5
C-H	COC1CCC(c2[c]cc(N)cc2)CC1 + hydrogen atom ([H])	467.2
C-H	COC1CCC(c2c[c]c(N)cc2)CC1 + hydrogen atom ([H])	472.2
N-H	COC1CCC(c2ccc([NH])cc2)CC1 + hydrogen atom ([H])	375.3

## CC(=O)Nc1c[nH]c(C)n1

bond	radicals formed	bond dissociation enthalpy (kJ/mol)
C-C	methyl radical ([CH3]) + Cc1nc(N[C]=O)c[nH]1	372.9
C-N	acetyl radical (C[C]=O) + Cc1nc([NH])c[nH]1	343.8
C-N	CC([NH])=O + Cc1n[c]c[nH]1	495.2
C-C	CC(=O)Nc1c[nH][c]n1 + methyl radical ([CH3])	463.2
C-H	[CH2]C(=O)Nc1c[nH]c(C)n1 + hydrogen atom ([H])	408.5
N-H	CC(=O)[N]c1c[nH]c(C)n1 + hydrogen atom ([H])	399.1
C-H	CC(=O)Nc1[c][nH]c(C)n1 + hydrogen atom ([H])	499.3
N-H	CC(=O)NC1=C[N]C(C)=N1 + hydrogen atom ([H])	363.9
C-H	[CH2]c1nc(NC(C)=O)c[nH]1 + hydrogen atom ([H])	371.4